**Calculated proton affinities (gas phase, 298.15 K, ±2 kJ/mol)**

CC(=O)OC1CCCCC1[N+](=O)[O-]:

ion formed,atom,proton affinity (kJ/mol)
CC(=[OH+])OC1CCCCC1[N+](=O)[O-],O,839

CC(=O)OC1CCCCC1c1ccccc1:

ion formed,atom,proton affinity (kJ/mol)
CC(=[OH+])OC1CCCCC1c1ccccc1,O,868
CC(=O)[OH+]C1CCCCC1c1ccccc1,O,809